# Heats of reaction (calculated, gas phase, 298.15 K, machine-learned potential, ±4 kJ/mol)

reaction: ΔH (kJ/mol) | Gibbs energy of reaction (kJ/mol)
COC(=O)COC(=O)c1cccc(O)c1 + nitric acid, O[N+](=O)[O-] = COC(=O)COC(=O)c1ccc([N+](=O)[O-])c(O)c1 + water, O: -134 | -125
COC(=O)COC(=O)c1cccc(O)c1 + nitric acid, O[N+](=O)[O-] = COC(=O)COC(=O)c1cc(O)ccc1[N+](=O)[O-] + water, O: -103 | -96
COC(=O)COC(=O)c1cccc(O)c1 + chlorine, ClCl = COC(=O)COC(=O)c1cccc(O)c1Cl + hydrogen chloride, Cl: -109 | -105
COC(=O)COC(=O)c1cccc(O)c1 + methane, C = COC(=O)c1cccc(O)c1 + methyl acetate, COC(C)=O: 6 | -9
COC(=O)COC(=O)c1cccc(O)c1 + chlorine, ClCl = COC(=O)COC(=O)c1ccc(Cl)c(O)c1 + hydrogen chloride, Cl: -126 | -123
COC(=O)COC(=O)c1cccc(O)c1 + chlorine, ClCl = COC(=O)C(Cl)OC(=O)c1cccc(O)c1 + hydrogen chloride, Cl: -105 | -102
COC(=O)COC(=O)c1cccc(O)c1 + water, O = COC(=O)CO + O=C(O)c1cccc(O)c1: 5 | -5
COC(=O)COC(=O)c1cccc(O)c1 + water, O = methanol, CO + O=C(O)COC(=O)c1cccc(O)c1: 22 | 16
C=CC(CC)OC(=O)CCC + methane, C = C=CC(C)OC(=O)CCC + ethane, CC: 12 | 9
C=CC(CC)OC(=O)CCC + water, O = CCCC(=O)OC(CC)CCO: -50 | -1
C=CC(CC)OC(=O)CCC + hydrogen chloride, Cl = CCCC(=O)OC(CC)CCCl: -67 | -22
C=CC(CC)OC(=O)CCC + chlorine, ClCl = C=CC(CC)OC(=O)CC(C)Cl + hydrogen chloride, Cl: -128 | -124
C=CC(CC)OC(=O)CCC + chlorine, ClCl = C=CC(CCCl)OC(=O)CCC + hydrogen chloride, Cl: -120 | -116
C=CC(CC)OC(=O)CCC + methane, C = ethylene, C=C + CCCC(=O)OC(C)CC: 14 | 11
C=CC(CC)OC(=O)CCC + hydrogen, [H][H] = CCCC(=O)OC(CC)CC: -132 | -96
C=CC(CC)OC(=O)CCC + bromine, BrBr = CCCC(=O)OC(CC)C(Br)CBr: -119 | -69
CC(C)(C)CCCCc1ccccc1 + chlorine, ClCl = CC(C)(C)CCCCc1cccc(Cl)c1 + hydrogen chloride, Cl: -125 | -121
CC(C)(C)CCCCc1ccccc1 + nitric acid, O[N+](=O)[O-] = CC(C)(C)CCCCc1ccccc1[N+](=O)[O-] + water, O: -119 | -111
CC(C)(C)CCCCc1ccccc1 + nitric acid, O[N+](=O)[O-] = CC(C)(C)CCCCc1ccc([N+](=O)[O-])cc1 + water, O: -130 | -122
CC(C)(C)CCCCc1ccccc1 + methane, C = CCCCC(C)(C)C + toluene, Cc1ccccc1: 13 | -2
CC(C)(C)CCCCc1ccccc1 + chlorine, ClCl = CC(C)(C)CCCCc1ccccc1Cl + hydrogen chloride, Cl: -126 | -122
CC(C)(C)CCCCc1ccccc1 + chlorine, ClCl = CC(C)(C)C(Cl)CCCc1ccccc1 + hydrogen chloride, Cl: -130 | -126
CC(C)(C)CCCCc1ccccc1 + chlorine, ClCl = CC(C)(CCl)CCCCc1ccccc1 + hydrogen chloride, Cl: -122 | -116
CC(C)(C)CCCCc1ccccc1 + methane, C = neopentane, CC(C)(C)C + CCCCc1ccccc1: 7 | 0
1-phenylnaphthalene, c1ccc(-c2cccc3ccccc23)cc1 + chlorine, ClCl = Clc1cccc(-c2cccc3ccccc23)c1 + hydrogen chloride, Cl: -121 | -119
1-phenylnaphthalene, c1ccc(-c2cccc3ccccc23)cc1 + nitric acid, O[N+](=O)[O-] = O=[N+]([O-])c1cccc2cccc(-c3ccccc3)c12 + water, O: -98 | -90
1-phenylnaphthalene, c1ccc(-c2cccc3ccccc23)cc1 + nitric acid, O[N+](=O)[O-] = O=[N+]([O-])c1cc(-c2ccccc2)c2ccccc2c1 + water, O: -129 | -123
1-phenylnaphthalene, c1ccc(-c2cccc3ccccc23)cc1 + chlorine, ClCl = Clc1ccccc1-c1cccc2ccccc12 + hydrogen chloride, Cl: -121 | -119
C1CC2CCNC2CN1 + chlorine, ClCl = ClC1CNCC2NCCC12 + hydrogen chloride, Cl: -128 | -126
C1CC2CCNC2CN1 + chlorine, ClCl = ClC1NCCC2CCNC21 + hydrogen chloride, Cl: -139 | -137
CC(=O)OCCC1CC1 + methane, C = ethane, CC + O=COCCC1CC1: 41 | 40
CC(=O)OCCC1CC1 + hydrogen, [H][H] = CCCCCOC(C)=O: -150 | -119
CC(=O)OCCC1CC1 + water, O = acetic acid, CC(=O)O + (2-hydroxyethyl)cyclopropane, OCCC1CC1: 17 | 13
CC(=O)OCCC1CC1 + hydrogen, [H][H] = CC(=O)OCCC(C)C: -157 | -123
CC(=O)OCCC1CC1 + methane, C = ethylcyclopropane, CCC1CC1 + methyl acetate, COC(C)=O: 23 | 13
CC(=O)OCCC1CC1 + chlorine, ClCl = CC(=O)OCC(Cl)C1CC1 + hydrogen chloride, Cl: -129 | -126
CC(=O)OCCC1CC1 + chlorine, ClCl = CC(=O)OC(Cl)CC1CC1 + hydrogen chloride, Cl: -131 | -128
CN(C=O)CC(C)(C)C + methane, C = ethane, CC + CC(C)CN(C)C=O: 18 | 10
CN(C=O)CC(C)(C)C + chlorine, ClCl = CN(C=O)C(Cl)C(C)(C)C + hydrogen chloride, Cl: -125 | -122
CN(C=O)CC(C)(C)C + water, O = CNCC(C)(C)C + formic acid, O=CO: 38 | 30
CN(C=O)CC(C)(C)C + hydrogen peroxide, OO = CN(CC(C)(C)C)C(=O)O + water, O: -344 | -339
CN(C=O)CC(C)(C)C + chlorine, ClCl = CC(C)(C)CN(C=O)CCl + hydrogen chloride, Cl: -128 | -126
CC(=O)Oc1cccc2cc([N+](=O)[O-])[nH]c12 + nitric acid, O[N+](=O)[O-] = CC(=O)Oc1cc([N+](=O)[O-])cc2cc([N+](=O)[O-])[nH]c12 + water, O: -128 | -121
CC(=O)Oc1cccc2cc([N+](=O)[O-])[nH]c12 + 3 hydrogen, [H][H] = CC(=O)Oc1cccc2cc(N)[nH]c12 + 2 water, O: -467 | -453
CC(=O)Oc1cccc2cc([N+](=O)[O-])[nH]c12 + chlorine, ClCl = CC(=O)Oc1cccc2c(Cl)c([N+](=O)[O-])[nH]c12 + hydrogen chloride, Cl: -105 | -102
CC(=O)Oc1cccc2cc([N+](=O)[O-])[nH]c12 + chlorine, ClCl = CC(=O)Oc1c(Cl)ccc2cc([N+](=O)[O-])[nH]c12 + hydrogen chloride, Cl: -118 | -115
CC(=O)Oc1cccc2cc([N+](=O)[O-])[nH]c12 + chlorine, ClCl = O=C(CCl)Oc1cccc2cc([N+](=O)[O-])[nH]c12 + hydrogen chloride, Cl: -97 | -91
CC(=O)Oc1cccc2cc([N+](=O)[O-])[nH]c12 + methane, C = ethane, CC + O=COc1cccc2cc([N+](=O)[O-])[nH]c12: 44 | 43
CC(=O)Oc1cccc2cc([N+](=O)[O-])[nH]c12 + water, O = acetic acid, CC(=O)O + O=[N+]([O-])c1cc2cccc(O)c2[nH]1: -12 | -18
CC(=O)Oc1cccc2cc([N+](=O)[O-])[nH]c12 + nitric acid, O[N+](=O)[O-] = CC(=O)Oc1c([N+](=O)[O-])ccc2cc([N+](=O)[O-])[nH]c12 + water, O: -111 | -102